Computed enthalpies of isomers (gas phase, 298.15 K)

**C5H3F3N2O2 (±0.02 eV)**

isomer	ΔH relative to the lowest isomer listed (eV)
O=C(O)c1c[nH]c(C(F)(F)F)n1	0.000
O=C(O)c1cc(C(F)(F)F)n[nH]1	0.441
O=C(O)c1cc(C(F)(F)F)[nH]n1	0.583
O=Cc1cc(OC(F)(F)F)n[nH]1	1.447
NC(=O)c1cc(C(F)(F)F)no1	1.602

**C13H21FN4O3 (±0.013 eV)**

isomer	ΔH relative to the lowest isomer listed (eV)
CN[C@H]1C[C@H](Oc2cnc(F)[nH]2)N(C)CC[C@@H]1C(=O)CO	0.000
CN[C@H]1C[C@@H](Oc2cnc(F)[nH]2)N(C)CC[C@@H]1C(=O)CO	0.027
CN[C@H]1C[C@H](Oc2cnc(F)[nH]2)N(C)CC[C@H]1C(=O)CO	0.076
CN[C@H]1C[C@@H](Oc2cnc(F)[nH]2)N(C)CC[C@H]1C(=O)CO	0.172

**C7H12FNO (±0.009 eV)**

isomer	ΔH relative to the lowest isomer listed (eV)
C=C(C)C/N=C(\CF)OC	0.000
C=C(C)C/N=C(/CF)OC	0.122

**C16H28ClNO3 (±0.013 eV)**

isomer	ΔH relative to the lowest isomer listed (eV)
Cl[C@H]1COCC[C@H]1CO[C@H]1CC[C@@H]2COCC[C@H]2CCN1	0.000
Cl[C@H]1COCC[C@H]1CO[C@@H]1CC[C@@H]2COCC[C@H]2CCN1	0.027
Cl[C@H]1COCC[C@H]1CO[C@@H]1CC[C@H]2COCC[C@@H]2CCN1	0.031
Cl[C@H]1COCC[C@@H]1CO[C@H]1CC[C@H]2COCC[C@H]2CCN1	0.211